Geometry of N#C[C@@H](c1[nH]ncc1OC(F)(F)F)[C@@H]1CCc2[nH]cnc2[C@@H]1Cl, C13H11ClF3N5O, calculated (isolated molecules, Å, at the energy minimum)

Rotational constants (GHz): 0.340, 0.179, 0.152

34
C13H11ClF3N5O
C -2.526 -1.533 -0.168
N -3.168 -2.725 -0.387
N -1.287 -3.231 0.678
F 1.656 0.108 -2.488
C 1.788 1.195 0.634
N -0.475 2.996 2.548
H -2.155 1.824 -0.336
C -1.374 -1.871 0.483
H -2.662 -4.747 0.107
H -4.052 -2.853 -0.845
C 2.684 0.959 -2.569
F 2.563 1.652 -3.684
H -2.850 -0.059 -1.668
C -2.382 -3.709 0.143
H 4.958 0.669 -0.025
C -0.359 -0.879 0.900
H -0.310 0.157 -0.916
O 2.700 1.835 -1.541
H -3.995 0.016 -0.336
H 0.313 2.288 -0.347
N 2.356 0.669 1.741
C -2.052 0.844 0.133
N 3.663 0.400 1.597
C -2.949 -0.170 -0.584
C 0.352 1.587 0.492
C 2.813 1.271 -0.282
C -0.584 0.414 0.112
H 0.648 -1.261 0.753
C -0.111 2.351 1.660
Cl -0.473 -0.594 2.692
F 3.792 0.229 -2.634
H -2.371 0.950 1.172
H 1.890 0.447 2.606
C 3.959 0.771 0.357